**Tautomers, computed (isolated molecules, 298.15 K, from a machine-learned potential, ±0.5 kcal/mol)**

tautomer A              tautomer B              ΔH (A to B) (kcal/mol)  ΔG (A to B) (kcal/mol)
N=C(O)c1ncc(Cl)cn1      NC(=O)c1ncc(Cl)cn1      -11.2                   -11.9
O=CCC=C(O)Cc1ccccc1     O=CCCC(=O)Cc1ccccc1     -9.7                    -10.2
OC=CC=C(O)Cc1ccccc1     O=CCCC(=O)Cc1ccccc1     -14.7                   -15.6
O=CCCC(O)=Cc1ccccc1     O=CCCC(=O)Cc1ccccc1     -7.2                    -8.0
O=C(CC=CO)Cc1ccccc1     O=CCCC(=O)Cc1ccccc1     -8.0                    -8.5
C#CCC=C(O)C(=O)O        C#CCCC(=O)C(=O)O        -3.8                    -4.2
CCC(C=CC(=O)O)=CO       CCC(C=O)C=CC(=O)O       -0.6                    -1.3
CCC(C=O)=CCC(=O)O       CCC(C=O)C=CC(=O)O       3.9                     3.7
CCC(C=O)=CC=C(O)O       CCC(C=O)C=CC(=O)O       -13.2                   -13.4
CC=CC(=O)C(=O)C(C)(C)C  C=CCC(=O)C(=O)C(C)(C)C  4.4                     4.4
C=CC=C(O)C(=O)C(C)(C)C  C=CCC(=O)C(=O)C(C)(C)C  1.6                     0.7